Calculated bond dissociation enthalpies (isolated molecules, 298.15 K, ±1.9 kJ/mol)

**O=C(O)COP(=O)(O)O**

bond: radicals formed | bond dissociation enthalpy (kJ/mol)
- O-P: O=C(O)CO[P](=O)O + [OH] (hydroxyl radical) | 526.4
- O-H: [O]P(=O)(O)OCC(=O)O + [H] (hydrogen atom) | 491.6
- O-P: [O]CC(=O)O + O=[P](O)O | 488.8
- O-H: [O]C(=O)COP(=O)(O)O + [H] (hydrogen atom) | 477.5
- C-O: O=[C]COP(=O)(O)O + [OH] (hydroxyl radical) | 466.8
- C-C: O=[C]O + [CH2]OP(=O)(O)O | 392.5
- C-H: O=C(O)[CH]OP(=O)(O)O + [H] (hydrogen atom) | 386.7
- C-O: [CH2]C(=O)O + [O]P(=O)(O)O | 375.3

**CC=Cc1ccncc1**

- C-C: [CH]=CC + [c]1ccncc1 | 487.0
- C-H: CC=Cc1[c]cncc1 + [H] (hydrogen atom) | 470.5
- C-H: C[C]=Cc1ccncc1 + [H] (hydrogen atom) | 451.2
- C-H: CC=Cc1c[c]ncc1 + [H] (hydrogen atom) | 448.8
- C-H: CC=[C]c1ccncc1 + [H] (hydrogen atom) | 438.3
- C-C: [CH3] (methyl radical) + [CH]=Cc1ccncc1 | 427.0
- C-H: [CH2]C=Cc1ccncc1 + [H] (hydrogen atom) | 348.4

**OCCC1CSCS1**

- O-H: [O]CCC1CSCS1 + [H] (hydrogen atom) | 440.0
- C-H: OC[CH]C1CSCS1 + [H] (hydrogen atom) | 409.5
- C-O: [OH] (hydroxyl radical) + [CH2]CC1CSCS1 | 397.2
- C-H: O[CH]CC1CSCS1 + [H] (hydrogen atom) | 393.6
- C-H: OCCC1[CH]SCS1 + [H] (hydrogen atom) | 383.8
- C-H: OCC[C]1CSCS1 + [H] (hydrogen atom) | 373.8
- C-H: OCCC1CS[CH]S1 + [H] (hydrogen atom) | 361.4
- C-C: [CH2]O + [CH2]C1CSCS1 | 361.2
- C-C: [CH2]CO + [CH]1CSCS1 | 345.2

**C1CC2COCC2N1**

- C-H: C1C[C]2COCC2N1 + [H] (hydrogen atom) | 421.7
- C-H: [CH]1CNC2COCC12 + [H] (hydrogen atom) | 412.8
- C-H: [CH]1OCC2CCNC12 + [H] (hydrogen atom) | 399.1
- C-H: [CH]1OCC2NCCC12 + [H] (hydrogen atom) | 396.8
- C-H: C1CC2COC[C]2N1 + [H] (hydrogen atom) | 396.3
- N-H: C1CC2COCC2[N]1 + [H] (hydrogen atom) | 391.1
- C-H: [CH]1CC2COCC2N1 + [H] (hydrogen atom) | 385.3

**CSCN=CCCN**

- N-H: CSCN=CCC[NH] + [H] (hydrogen atom) | 421.4
- C-H: CSCN=[C]CCN + [H] (hydrogen atom) | 404.5
- C-H: [CH2]SCN=CCCN + [H] (hydrogen atom) | 392.2
- C-C: [CH]=NCSC + [CH2]CN | 384.6
- C-H: CSCN=CC[CH]N + [H] (hydrogen atom) | 379.8
- C-H: CSCN=C[CH]CN + [H] (hydrogen atom) | 367.9
- C-N: [CH2]CC=NCSC + [NH2] (amino radical) | 361.1
- C-H: CS[CH]N=CCCN + [H] (hydrogen atom) | 344.2
- C-S: [CH3] (methyl radical) + NCCC=NC[S] | 312.0
- C-C: [CH2]C=NCSC + [CH2]N | 299.6
- C-N: [CH2]SC + [N]=CCCN | 280.8
- C-S: C[S] + [CH2]N=CCCN | 255.8

**CC(N)(CO)C1CC1**

- C-H: CC(N)(CO)C1[CH]C1 + [H] (hydrogen atom) | 454.2
- C-H: CC(N)(CO)[C]1CC1 + [H] (hydrogen atom) | 443.2
- O-H: CC(N)(C[O])C1CC1 + [H] (hydrogen atom) | 442.3
- C-H: [CH2]C(N)(CO)C1CC1 + [H] (hydrogen atom) | 431.5
- N-H: CC([NH])(CO)C1CC1 + [H] (hydrogen atom) | 424.7
- C-O: [CH2]C(C)(N)C1CC1 + [OH] (hydroxyl radical) | 405.2
- C-H: CC(N)([CH]O)C1CC1 + [H] (hydrogen atom) | 396.3
- C-C: C[C](N)CO + [CH]1CC1 | 387.0
- C-N: C[C](CO)C1CC1 + [NH2] (amino radical) | 362.2
- C-C: [CH3] (methyl radical) + N[C](CO)C1CC1 | 348.2
- C-C: C[C](N)C1CC1 + [CH2]O | 336.2

**C=CC1CCCC1C**

- C-H: [CH]=CC1CCCC1C + [H] (hydrogen atom) | 465.0
- C-H: C=[C]C1CCCC1C + [H] (hydrogen atom) | 451.4
- C-H: [CH2]C1CCCC1C=C + [H] (hydrogen atom) | 425.7
- C-C: [CH]=C (vinyl radical) + CC1[CH]CCC1 | 410.9
- C-H: C=CC1CC[CH]C1C + [H] (hydrogen atom) | 409.0
- C-H: C=CC1[CH]CCC1C + [H] (hydrogen atom) | 404.3
- C-H: C=CC1C[CH]CC1C + [H] (hydrogen atom) | 402.8
- C-H: C=CC1CCC[C]1C + [H] (hydrogen atom) | 398.1
- C-C: C=CC1[CH]CCC1 + [CH3] (methyl radical) | 364.6
- C-H: C=C[C]1CCCC1C + [H] (hydrogen atom) | 343.3